Distorted molecules, computed positions (Å) and forces (meV/Å, ±9). Atoms in the order of the SMILES, hydrogens last

O=C(O)CCC(=O)[C@@H](O)B(O)O

Energy above the relaxed shape: 1208 meV

atom	x (Å)	y (Å)	z (Å)	Fx (meV/Å)	Fy (meV/Å)	Fz (meV/Å)
O1	-2.673	0.467	2.112	-18054	775	8035
C2	-1.708	0.436	1.683	16330	40	-7259
O3	-1.074	-0.720	1.389	1009	-1059	-454
C4	-0.883	1.653	1.343	572	126	-259
C5	0.398	1.343	0.587	23	84	-11
C6	0.103	0.683	-0.739	30	2	74
O7	-0.931	0.894	-1.345	-38	7	-36
C8	1.075	-0.328	-1.294	-16	4	-20
O9	2.324	-0.403	-0.612	9	-27	6
B10	0.380	-1.780	-1.241	-11	15	33
O11	-0.887	-1.968	-1.667	18	-53	-10
O12	1.098	-2.829	-0.786	40	-3	1
H13	-1.684	-1.438	1.603	103	45	-46
H14	-1.531	2.311	0.767	3	-19	-12
H15	-0.663	2.160	2.282	12	-13	1
H16	1.066	0.708	1.163	-21	9	-7
H17	0.940	2.269	0.377	40	6	-27
H18	1.213	-0.089	-2.354	-3	4	8
H19	2.903	0.293	-0.924	3	20	-2
H20	-1.306	-1.132	-1.895	-9	44	-2
H21	1.971	-2.536	-0.506	-41	-6	-12

N#C[C@@](O)(S)CC(=O)O

Energy above the relaxed shape: 4214 meV

atom	x (Å)	y (Å)	z (Å)	Fx (meV/Å)	Fy (meV/Å)	Fz (meV/Å)
N1	-2.790	2.102	-0.351	4355	-5886	475
C2	-2.036	1.118	-0.237	-3014	4624	122
C3	-0.920	0.006	0.129	-5969	4411	2616
O4	-0.902	0.084	1.558	-2071	1193	-1359
S5	-1.430	-1.466	-0.597	4938	-1770	-3057
C6	0.296	0.568	-0.309	5154	1534	-1011
C7	1.570	-0.452	0.036	-13310	55	12468
O8	1.599	-1.018	1.158	31	-116	-2741
O9	2.423	-0.187	-0.657	14185	452	-9160
H10	-0.393	-0.663	1.693	2104	-2489	1666
H11	-2.558	-1.834	-0.291	-3845	-28	1810
H12	0.371	0.749	-1.351	-285	-344	-1306
H13	0.507	1.724	0.044	-537	-3278	77
H14	3.252	-0.773	-0.402	-1738	1643	-599

FC(F)(F)[C@@H]1C[C@@H]1Oc1ccccc1

Energy above the relaxed shape: 167 meV

atom	x (Å)	y (Å)	z (Å)	Fx (meV/Å)	Fy (meV/Å)	Fz (meV/Å)
F1	-1.087	-2.270	0.301	-8	0	8
C2	-2.121	-1.429	0.431	-4	-18	-24
F3	-3.171	-2.168	0.825	16	8	1
F4	-2.407	-0.956	-0.782	-2	2	11
C5	-1.834	-0.362	1.433	-5	10	9
C6	-2.511	0.980	1.302	2	10	30
C7	-1.045	0.878	1.095	24	-7	-25
O8	-0.600	1.113	-0.199	-23	10	36
C9	0.638	0.624	-0.529	-95	64	-42
C10	1.106	0.986	-1.789	-1469	1497	-1524
C11	2.346	0.540	-2.214	-43	55	-84
C12	3.128	-0.266	-1.389	-11	-14	39
C13	2.651	-0.621	-0.136	-11	-4	33
C14	1.403	-0.182	0.305	51	1	-52
H15	-1.696	-0.771	2.423	0	-2	-2
H16	-3.094	1.127	0.406	-4	0	-13
H17	-2.883	1.454	2.196	1	-8	-13
H18	-0.383	1.245	1.870	-8	-1	-4
H19	0.423	1.673	-2.477	1597	-1621	1639
H20	2.704	0.821	-3.194	11	2	-8
H21	4.094	-0.615	-1.722	-3	9	-7
H22	3.244	-1.252	0.511	-9	8	-14
H23	1.036	-0.488	1.273	-6	-1	6

C=CC(=O)CC(=O)c1cccs1

Energy above the relaxed shape: 1803 meV

atom	x (Å)	y (Å)	z (Å)	Fx (meV/Å)	Fy (meV/Å)	Fz (meV/Å)
C1	-2.301	-1.209	1.780	-8703	1380	-2221
C2	-2.356	-1.114	0.458	-3346	691	-1805
C3	-1.221	-1.260	-0.473	-339	-639	5988
O4	-1.337	-1.186	-1.609	-965	634	-6860
C5	0.075	-1.574	0.140	3216	-3040	156
C6	0.686	-0.407	0.896	276	-513	1937
O7	0.789	-0.401	2.131	-292	-280	-1116
C8	1.149	0.713	0.145	921	1831	-3506
C9	1.176	0.873	-1.299	611	2294	3542
C10	1.684	2.169	-1.691	-519	-2634	3128
C11	2.114	2.891	-0.621	-144	-80	414
S12	1.863	2.138	0.881	-470	-919	-54
H13	-1.505	-1.406	2.248	5970	-1334	3816
H14	-3.348	-1.121	2.347	2721	-163	-1056
H15	-3.420	-0.924	-0.097	2785	-405	1391
H16	0.059	-2.515	0.822	-357	1879	-739
H17	0.774	-1.968	-0.715	-1122	1221	1402
H18	0.771	0.189	-1.956	-676	-1382	-1191
H19	1.773	2.430	-2.657	281	1061	-3082
H20	2.570	3.855	-0.608	153	398	-146

CC(C)(C)CC(=O)SCS

Energy above the relaxed shape: 4179 meV

atom	x (Å)	y (Å)	z (Å)	Fx (meV/Å)	Fy (meV/Å)	Fz (meV/Å)
C1	-1.572	-0.475	-0.807	7181	4842	-4910
C2	-1.051	0.926	-0.145	-1272	-4261	3331
C3	-2.362	1.638	0.459	2175	-7620	1249
C4	-0.340	1.761	-1.089	4400	-475	2034
C5	-0.119	0.520	1.124	-446	-3000	-2378
C6	1.211	-0.427	0.708	-4261	5193	1085
O7	2.104	0.158	0.166	1487	-642	-773
S8	0.988	-1.972	1.263	-597	-1611	288
C9	2.455	-2.538	0.548	4493	-1700	1418
S10	2.585	-2.840	-1.229	92	4205	-308
H11	-0.522	-0.990	-1.318	-2698	1270	1329
H12	-2.111	-0.204	-1.695	-1061	-444	59
H13	-1.829	-1.113	-0.135	-2600	-3900	3863
H14	-2.903	1.867	-0.324	-3207	1317	-3586
H15	-2.888	0.912	1.202	770	1248	-1511
H16	-2.023	2.392	0.953	1623	5038	3094
H17	-0.041	2.633	-0.530	29	784	-138
H18	0.666	1.335	-1.453	-1906	339	126
H19	-1.043	1.974	-1.755	-2202	1375	-3774
H20	-0.752	-0.080	1.806	331	405	-83
H21	0.270	1.367	1.589	631	1445	847
H22	3.351	-1.864	1.001	-2025	-1341	-1483
H23	2.743	-3.559	0.938	-676	996	-17
H24	2.694	-1.263	-1.476	-262	-3463	236

CC(=O)/N=C\C=C\S

Energy above the relaxed shape: 8375 meV

atom	x (Å)	y (Å)	z (Å)	Fx (meV/Å)	Fy (meV/Å)	Fz (meV/Å)
C1	2.548	-1.467	-0.203	-10585	438	-11899
C2	1.491	-0.223	-0.674	3700	2842	1357
O3	1.437	0.205	-1.790	-803	-840	355
N4	1.167	0.891	0.546	27588	-9918	-7600
C5	0.147	1.125	0.700	-25423	3463	2391
C6	-1.115	0.521	0.106	3525	1165	189
C7	-2.209	0.884	0.620	-3805	-235	567
S8	-3.844	0.507	0.389	471	-2864	-4081
H9	1.940	-1.676	0.463	-5073	-4313	6259
H10	2.570	-1.858	-1.211	84	-1381	548
H11	3.308	-1.183	0.092	13010	5455	4866
H12	0.158	1.777	1.471	-2496	3006	2779
H13	-1.215	-0.057	-0.734	944	-1522	-2119
H14	-2.246	1.412	1.450	683	3026	3904
H15	-3.335	-0.386	-0.870	-1823	1678	2486